**Conformers of COC(=O)C(=O)c1cccn1C(N)=O (calculated, isolated molecules, atoms numbered as in the SMILES, hydrogens last, ±0.4 kJ/mol)**

conformer: shape, energy above the lowest (kJ/mol)
1: C1-O2-C3-O4 -1°; O2-C3-C5-O6 -59°; C3-C5-C7-C8 -2°; C10-N11-C12-N13 179°; N11-C12-N13-H21 179°; hydrogen bond N13-H···O6 1.70 Å, 0.0
2: C1-O2-C3-O4 3°; O2-C3-C5-O6 -37°; C3-C5-C7-C8 143°; C10-N11-C12-N13 -32°; N11-C12-N13-H21 -173°, 17.6
3: C1-O2-C3-O4 -179°; O2-C3-C5-O6 69°; C3-C5-C7-C8 4°; C10-N11-C12-N13 -180°; N11-C12-N13-H21 -1°; hydrogen bond N13-H···O6 1.71 Å, 20.8